# Bonds broken and formed, computed (isolated molecules, 298.15 K, bond dissociation enthalpies in kJ/mol, from a machine-learned potential, ±2 kJ/mol)

CCc1cnccn1 + CCl → CCC + Clc1cnccn1
Broken: C-C in CCc1cnccn1 416.0, C-Cl in CCl 349.7
Formed: C-C in CCC 372.4, C-Cl in Clc1cnccn1 385.8
ΔH = 765.7 - 758.2 = 7.5 kJ/mol